Distorted molecules: computed forces (eV/Å, ±0.009) and positions (Å); atoms in the order of the SMILES, hydrogens last

FCc1cc(-c2ccccc2)[nH]n1

Energy above the relaxed shape: 1.995 eV

atom	Fx (eV/Å)	Fy (eV/Å)	Fz (eV/Å)	x (Å)	y (Å)	z (Å)
F1	-1.356	-0.601	-0.794	-4.086	-0.538	2.125
C2	-1.211	5.213	-1.013	-3.005	-0.157	2.844
C3	1.398	-1.742	-0.293	-1.947	0.265	1.907
C4	0.725	7.736	-0.192	-1.211	-0.639	1.023
C5	-2.208	2.461	3.713	-0.364	0.236	0.294
C6	1.200	-2.807	-0.757	0.655	0.095	-0.674
C7	-2.155	-0.107	-1.085	1.863	0.793	-0.660
C8	1.754	0.440	-0.385	2.731	0.619	-1.685
C9	-0.334	-3.481	-2.765	2.606	-0.391	-2.585
C10	-0.262	6.833	6.596	1.542	-1.347	-2.552
C11	0.488	-1.120	-2.343	0.569	-1.053	-1.492
N12	0.011	-4.150	-0.919	-0.599	1.572	0.894
N13	0.328	1.127	-0.862	-1.532	1.504	1.871
H14	1.509	-3.814	2.740	-2.783	-0.887	3.462
H15	0.523	-0.737	-0.897	-3.326	0.711	3.504
H16	-0.451	-4.793	-0.470	-1.314	-1.608	0.973
H17	0.564	1.576	1.520	1.913	1.625	-0.057
H18	0.131	0.215	0.249	3.590	1.255	-1.808
H19	-0.495	0.826	0.978	3.344	-0.611	-3.401
H20	-0.460	-4.108	-3.383	1.406	-2.092	-3.156
H21	0.620	0.811	0.036	-0.302	-1.743	-1.413
H22	-0.320	0.222	0.325	-0.112	2.402	0.608

O=C(/C=C(\O)c1ccncc1)CC(F)F

Energy above the relaxed shape: 6.604 eV

atom	Fx (eV/Å)	Fy (eV/Å)	Fz (eV/Å)	x (Å)	y (Å)	z (Å)
O1	2.829	-3.360	7.330	-0.753	-0.985	2.210
C2	-4.733	0.908	-6.044	-1.350	-0.478	1.362
C3	-0.354	1.155	-0.771	-0.606	-0.029	0.272
C4	-5.089	7.560	-14.274	0.752	-0.071	0.416
O5	6.408	-6.173	12.689	1.478	-0.463	1.194
C6	-4.074	-0.073	0.299	1.728	0.593	-0.798
C7	-4.589	-2.303	6.794	3.028	0.153	-0.858
C8	6.729	5.377	-7.733	3.744	0.618	-1.789
N9	-2.797	-2.224	1.585	3.380	1.596	-2.746
C10	7.775	3.559	-6.969	1.964	1.859	-2.702
C11	-1.961	-5.940	8.467	1.180	1.502	-1.817
C12	7.917	2.955	9.219	-3.014	-0.511	1.243
C13	-3.402	4.800	8.783	-3.460	-1.765	1.725
F14	1.858	-7.129	-5.890	-3.200	-2.668	0.990
F15	-1.248	-0.704	-0.195	-4.835	-1.567	1.795
H16	0.539	0.182	-0.305	-1.133	0.380	-0.571
H17	0.762	0.259	-0.975	0.868	-0.826	1.977
H18	0.163	-0.073	-1.399	3.362	-0.365	0.072
H19	-1.610	-0.180	0.407	4.866	0.458	-1.897
H20	0.727	-0.056	-0.158	1.560	2.523	-3.468
H21	-2.507	0.774	-0.021	0.186	1.710	-1.769
H22	-2.501	1.632	-9.104	-3.246	-0.336	0.374
H23	-1.186	-1.606	-0.256	-3.088	0.455	1.845
H24	0.342	0.660	-1.480	-3.237	-2.044	2.818

O=[N+]([O-])c1ccc([C@H]2C=C([SiH3])C2)cc1

Energy above the relaxed shape: 1.568 eV

atom	Fx (eV/Å)	Fy (eV/Å)	Fz (eV/Å)	x (Å)	y (Å)	z (Å)
O1	0.165	0.355	2.050	3.031	2.485	-3.200
N2	1.591	2.175	-3.155	2.972	2.777	-1.969
O3	-0.677	-1.462	-0.332	3.589	3.744	-1.475
C4	-0.376	-0.628	2.361	2.065	2.059	-1.196
C5	-0.315	1.042	-0.752	1.943	2.334	0.164
C6	0.083	0.217	4.297	0.974	1.709	0.888
C7	-0.406	-2.780	-3.567	0.227	0.647	0.480
C8	-1.816	2.094	-2.554	-0.623	-0.237	1.353
C9	2.795	1.824	1.813	-2.067	-0.570	0.682
C10	-0.151	-3.393	-0.893	-1.844	-1.852	0.770
Si11	-2.067	1.835	3.200	-2.871	-3.364	0.231
C12	0.304	-1.853	0.196	-0.439	-1.723	1.321
C13	3.560	4.194	0.593	0.353	0.271	-0.906
C14	-3.571	-3.013	1.061	1.338	1.056	-1.725
H15	0.504	0.359	0.445	2.476	3.166	0.550
H16	0.463	0.200	-1.963	0.853	1.903	2.023
H17	-0.165	0.169	1.764	-0.715	0.269	2.264
H18	-1.427	0.864	-0.630	-2.828	0.084	0.421
H19	1.088	-1.314	-1.580	-2.292	-4.143	-0.738
H20	0.632	-0.197	-0.092	-4.222	-2.835	-0.201
H21	0.536	0.381	-1.086	-3.232	-4.159	1.522
H22	-0.181	0.388	0.188	0.344	-2.123	0.656
H23	0.111	0.044	0.093	-0.313	-2.195	2.295
H24	-0.903	-1.287	-0.586	-0.183	-0.481	-1.379
H25	0.226	-0.212	-0.874	1.384	0.836	-2.755